# Conformers, calculated (gas phase, atoms numbered as in the SMILES, hydrogens last, from a machine-learned potential, ±0.4 kJ/mol)

## C=Cc1ccc2nc(B(O)O)cnc2c1

conformer: shape, ΔE (kJ/mol)
1: C1-C2-C3-C4 6°; N7-C8-B9-O10 -1°; C8-B9-O10-H21 -180°; C8-B9-O11-H22 180°, 0.00
2: C1-C2-C3-C4 -165°; N7-C8-B9-O10 -177°; C8-B9-O10-H21 -180°; C8-B9-O11-H22 -180°, 3.15

## C=Cc1ccc2nnc3nncnc3c2c1C(N)=O

1: C1-C2-C3-C4 23°; C15-C16-C17-N18 -96°; C16-C17-N18-H26 171°, 0.00
2: C1-C2-C3-C4 139°; C15-C16-C17-N18 98°; C16-C17-N18-H26 -173°, 6.26
3: C1-C2-C3-C4 151°; C15-C16-C17-N18 -86°; C16-C17-N18-H26 166°, 12.16

## C=Cc1ccc2oc([Si](C)(C)C)c(N)c2c1OC(F)(F)F

1: C1-C2-C3-C4 -22°; O7-C8-Si9-C10 -176°; C8-C13-N14-H36 -24°; C15-C16-O17-C18 94°; C16-O17-C18-F19 68°, 0.00
2: C1-C2-C3-C4 19°; O7-C8-Si9-C10 -1°; C8-C13-N14-H36 155°; C15-C16-O17-C18 -94°; C16-O17-C18-F19 -70°, 3.79
3: C1-C2-C3-C4 21°; O7-C8-Si9-C10 1°; C8-C13-N14-H36 -20°; C15-C16-O17-C18 -93°; C16-O17-C18-F19 -179°, 4.15
4: C1-C2-C3-C4 -153°; O7-C8-Si9-C10 -67°; C8-C13-N14-H36 25°; C15-C16-O17-C18 -93°; C16-O17-C18-F19 -66°, 7.36